Calculated bond strengths (gas phase, 298.15 K, ±0.6 kcal/mol)

NS(=O)(=O)c1nccs1:

| bond | radicals formed | bond dissociation enthalpy (kcal/mol) |
| --- | --- | --- |
| N-S | [NH2] + O=[S](=O)c1nccs1 | 79.2 |
| C-S | N[S](=O)=O + [c]1nccs1 | 80.2 |
| N-H | [NH]S(=O)(=O)c1nccs1 + [H] | 108.7 |
| C-H | NS(=O)(=O)c1n[c]cs1 + [H] | 115.2 |
| C-H | NS(=O)(=O)c1nc[c]s1 + [H] | 118.8 |

NS(=O)(=O)c1ncnc2nc(C(F)F)ccc12:

| bond | radicals formed | bond dissociation enthalpy (kcal/mol) |
| --- | --- | --- |
| N-S | [NH2] + O=[S](=O)c1ncnc2nc(C(F)F)ccc12 | 80.9 |
| C-S | N[S](=O)=O + FC(F)c1ccc2[c]ncnc2n1 | 75.2 |
| C-C | NS(=O)(=O)c1ncnc2n[c]ccc12 + F[CH]F | 99.8 |
| C-F | NS(=O)(=O)c1ncnc2nc([CH]F)ccc12 + [F] | 106.2 |
| N-H | [NH]S(=O)(=O)c1ncnc2nc(C(F)F)ccc12 + [H] | 108.5 |
| C-H | NS(=O)(=O)c1n[c]nc2nc(C(F)F)ccc12 + [H] | 109.6 |
| C-H | NS(=O)(=O)c1ncnc2nc([C](F)F)ccc12 + [H] | 93.6 |
| C-H | NS(=O)(=O)c1ncnc2nc(C(F)F)[c]cc12 + [H] | 115.5 |
| C-H | NS(=O)(=O)c1ncnc2nc(C(F)F)c[c]c12 + [H] | 114.2 |

NS(=O)(=O)c1ncnnc1NC(=O)Nc1cnsn1:

| bond | radicals formed | bond dissociation enthalpy (kcal/mol) |
| --- | --- | --- |
| N-S | [NH2] + O=C(Nc1cnsn1)Nc1nncnc1[S](=O)=O | 80.6 |
| C-S | N[S](=O)=O + O=C(Nc1[c]ncnn1)Nc1cnsn1 | 72.9 |
| C-N | NS(=O)(=O)c1[c]nncn1 + [NH]C(=O)Nc1cnsn1 | 112.0 |
| C-N | [NH]c1nncnc1S(N)(=O)=O + O=[C]Nc1cnsn1 | 93.3 |
| C-N | NS(=O)(=O)c1ncnnc1N[C]=O + [NH]c1cnsn1 | 89.7 |
| C-N | [NH]C(=O)Nc1nncnc1S(N)(=O)=O + [c]1cnsn1 | 114.7 |
| N-H | [NH]S(=O)(=O)c1ncnnc1NC(=O)Nc1cnsn1 + [H] | 109.9 |
| C-H | NS(=O)(=O)c1n[c]nnc1NC(=O)Nc1cnsn1 + [H] | 113.2 |
| N-H | NS(=O)(=O)c1ncnnc1[N]C(=O)Nc1cnsn1 + [H] | 107.6 |
| N-H | NS(=O)(=O)c1ncnnc1NC(=O)[N]c1cnsn1 + [H] | 103.2 |
| C-H | NS(=O)(=O)c1ncnnc1NC(=O)Nc1[c]nsn1 + [H] | 114.7 |

NS(=O)(=O)c1ncno1:

| bond | radicals formed | bond dissociation enthalpy (kcal/mol) |
| --- | --- | --- |
| N-S | [NH2] + O=[S](=O)c1ncno1 | 82.7 |
| C-S | N[S](=O)=O + [c]1ncno1 | 81.7 |
| N-H | [NH]S(=O)(=O)c1ncno1 + [H] | 109.8 |
| C-H | NS(=O)(=O)c1n[c]no1 + [H] | 119.7 |